Enthalpies of homolysis (calculated, isolated molecules, 298.15 K, ±0.5 kcal/mol):

CC(C)(C)C(N)C(=O)NCC1CC1:

bond: radicals formed; enthalpy of homolysis (kcal/mol)
C-C: C[C](C)C (tert-butyl radical) + N[CH]C(=O)NCC1CC1; 69.3
C-C: CC(C)(C)[CH]N + O=[C]NCC1CC1; 81.5
C-N: CC(C)(C)[CH]C(=O)NCC1CC1 + [NH2] (amino radical); 82.2
C-C: [CH3] (methyl radical) + C[C](C)C(N)C(=O)NCC1CC1; 85.3
C-H: CC(C)(C)[C](N)C(=O)NCC1CC1 + [H] (hydrogen atom); 86.0
C-H: CC(C)(C)C(N)C(=O)N[CH]C1CC1 + [H] (hydrogen atom); 91.2
C-C: [CH2]NC(=O)C(N)C(C)(C)C + [CH]1CC1; 91.7
C-N: CC(C)(C)C(N)C([NH])=O + [CH2]C1CC1; 94.5
C-N: CC(C)(C)C(N)[C]=O + [NH]CC1CC1; 96.9
N-H: CC(C)(C)C([NH])C(=O)NCC1CC1 + [H] (hydrogen atom); 99.7
C-H: [CH2]C(C)(C)C(N)C(=O)NCC1CC1 + [H] (hydrogen atom); 102.0
C-H: CC(C)(C)C(N)C(=O)NC[C]1CC1 + [H] (hydrogen atom); 107.0
C-H: CC(C)(C)C(N)C(=O)NCC1[CH]C1 + [H] (hydrogen atom); 108.4
N-H: CC(C)(C)C(N)C(=O)[N]CC1CC1 + [H] (hydrogen atom); 108.7

CC(C)(C)C(N)C(=O)NCC=O:

C-C: C[C](C)C (tert-butyl radical) + N[CH]C(=O)NCC=O; 72.7
C-C: [CH2]NC(=O)C(N)C(C)(C)C + [CH]=O (formyl radical); 76.7
C-H: CC(C)(C)C(N)C(=O)N[CH]C=O + [H] (hydrogen atom); 79.3
C-N: CC(C)(C)[CH]C(=O)NCC=O + [NH2] (amino radical); 81.6
C-C: CC(C)(C)[CH]N + O=[C]NCC=O; 82.3
C-C: [CH3] (methyl radical) + C[C](C)C(N)C(=O)NCC=O; 85.3
C-H: CC(C)(C)[C](N)C(=O)NCC=O + [H] (hydrogen atom); 85.4
C-H: CC(C)(C)C(N)C(=O)NC[C]=O + [H] (hydrogen atom); 90.3
C-N: CC(C)(C)C(N)C([NH])=O + [CH2]C=O; 90.3
C-N: CC(C)(C)C(N)[C]=O + [NH]CC=O; 97.5
N-H: CC(C)(C)C([NH])C(=O)NCC=O + [H] (hydrogen atom); 100.8
C-H: [CH2]C(C)(C)C(N)C(=O)NCC=O + [H] (hydrogen atom); 101.2
N-H: CC(C)(C)C(N)C(=O)[N]CC=O + [H] (hydrogen atom); 111.3

CC(C)(C)C(N)C(=O)NCCN:

C-C: C[C](C)C (tert-butyl radical) + N[CH]C(=O)NCCN; 69.2
C-C: [CH2]NC(=O)C(N)C(C)(C)C + [CH2]N; 76.5
C-C: CC(C)(C)[CH]N + NCCN[C]=O; 81.0
C-N: CC(C)(C)[CH]C(=O)NCCN + [NH2] (amino radical); 81.7
C-H: CC(C)(C)[C](N)C(=O)NCCN + [H] (hydrogen atom); 85.7
C-C: [CH3] (methyl radical) + C[C](C)C(N)C(=O)NCCN; 86.1
C-N: [CH2]CNC(=O)C(N)C(C)(C)C + [NH2] (amino radical); 87.4
C-H: CC(C)(C)C(N)C(=O)N[CH]CN + [H] (hydrogen atom); 92.1
C-H: CC(C)(C)C(N)C(=O)NC[CH]N + [H] (hydrogen atom); 93.6
C-N: CC(C)(C)C(N)[C]=O + [NH]CCN; 96.9
C-N: CC(C)(C)C(N)C([NH])=O + [CH2]CN; 98.6
N-H: CC(C)(C)C([NH])C(=O)NCCN + [H] (hydrogen atom); 100.0
N-H: CC(C)(C)C(N)C(=O)NCC[NH] + [H] (hydrogen atom); 100.4
C-H: [CH2]C(C)(C)C(N)C(=O)NCCN + [H] (hydrogen atom); 102.3
N-H: CC(C)(C)C(N)C(=O)[N]CCN + [H] (hydrogen atom); 108.9

CC(C)(C)C(N)C(=O)NCCO:

C-C: C[C](C)C (tert-butyl radical) + N[CH]C(=O)NCCO; 73.7
C-C: [CH2]NC(=O)C(N)C(C)(C)C + [CH2]O; 82.1
C-N: CC(C)(C)[CH]C(=O)NCCO + [NH2] (amino radical); 82.5
C-C: CC(C)(C)[CH]N + O=[C]NCCO; 83.2
C-C: [CH3] (methyl radical) + C[C](C)C(N)C(=O)NCCO; 85.1
C-H: CC(C)(C)[C](N)C(=O)NCCO + [H] (hydrogen atom); 86.1
C-H: CC(C)(C)C(N)C(=O)NC[CH]O + [H] (hydrogen atom); 92.5
C-H: CC(C)(C)C(N)C(=O)N[CH]CO + [H] (hydrogen atom); 93.3
C-O: [CH2]CNC(=O)C(N)C(C)(C)C + [OH] (hydroxyl radical); 97.2
C-N: CC(C)(C)C(N)[C]=O + [NH]CCO; 97.7
C-N: CC(C)(C)C(N)C([NH])=O + [CH2]CO; 99.8
N-H: CC(C)(C)C([NH])C(=O)NCCO + [H] (hydrogen atom); 100.0
C-H: [CH2]C(C)(C)C(N)C(=O)NCCO + [H] (hydrogen atom); 101.2
O-H: CC(C)(C)C(N)C(=O)NCC[O] + [H] (hydrogen atom); 106.2
N-H: CC(C)(C)C(N)C(=O)[N]CCO + [H] (hydrogen atom); 109.7

CC(C)(C)C(N)C(=O)NCCl:

C-C: C[C](C)C (tert-butyl radical) + N[CH]C(=O)NCCl; 70.0
C-Cl: [CH2]NC(=O)C(N)C(C)(C)C + [Cl] (chlorine atom); 78.3
C-N: CC(C)(C)[CH]C(=O)NCCl + [NH2] (amino radical); 82.5
C-C: CC(C)(C)[CH]N + O=[C]NCCl; 83.9
C-H: CC(C)(C)[C](N)C(=O)NCCl + [H] (hydrogen atom); 85.7
C-C: [CH3] (methyl radical) + C[C](C)C(N)C(=O)NCCl; 87.5
C-H: CC(C)(C)C(N)C(=O)N[CH]Cl + [H] (hydrogen atom); 94.7
C-N: CC(C)(C)C(N)C([NH])=O + [CH2]Cl; 96.6
C-N: CC(C)(C)C(N)[C]=O + [NH]CCl; 97.1
N-H: CC(C)(C)C([NH])C(=O)NCCl + [H] (hydrogen atom); 100.1
C-H: [CH2]C(C)(C)C(N)C(=O)NCCl + [H] (hydrogen atom); 102.7
N-H: CC(C)(C)C(N)C(=O)[N]CCl + [H] (hydrogen atom); 111.9

CC(C)(C)C(N)C(=O)NCN:

C-C: C[C](C)C (tert-butyl radical) + N[CH]C(=O)NCN; 73.2
C-C: CC(C)(C)[CH]N + NCN[C]=O; 81.9
C-N: CC(C)(C)[CH]C(=O)NCN + [NH2] (amino radical); 82.2
C-N: [CH2]NC(=O)C(N)C(C)(C)C + [NH2] (amino radical); 82.3
C-C: [CH3] (methyl radical) + C[C](C)C(N)C(=O)NCN; 85.2
C-H: CC(C)(C)[C](N)C(=O)NCN + [H] (hydrogen atom); 85.9
C-H: CC(C)(C)C(N)C(=O)N[CH]N + [H] (hydrogen atom); 93.3
C-N: CC(C)(C)C(N)C([NH])=O + [CH2]N; 93.5
C-N: CC(C)(C)C(N)[C]=O + [NH]CN; 97.2
N-H: CC(C)(C)C([NH])C(=O)NCN + [H] (hydrogen atom); 100.0
C-H: [CH2]C(C)(C)C(N)C(=O)NCN + [H] (hydrogen atom); 101.2
N-H: CC(C)(C)C(N)C(=O)NC[NH] + [H] (hydrogen atom); 102.1
N-H: CC(C)(C)C(N)C(=O)[N]CN + [H] (hydrogen atom); 111.5

CC(C)(C)C(N)C(=O)NCO:

C-C: C[C](C)C (tert-butyl radical) + N[CH]C(=O)NCO; 72.2
C-N: CC(C)(C)[CH]C(=O)NCO + [NH2] (amino radical); 82.1
C-C: CC(C)(C)[CH]N + O=[C]NCO; 83.3
C-H: CC(C)(C)[C](N)C(=O)NCO + [H] (hydrogen atom); 84.7
C-C: [CH3] (methyl radical) + C[C](C)C(N)C(=O)NCO; 86.5
C-H: CC(C)(C)C(N)C(=O)N[CH]O + [H] (hydrogen atom); 92.0
C-O: [CH2]NC(=O)C(N)C(C)(C)C + [OH] (hydroxyl radical); 92.3
C-N: CC(C)(C)C(N)[C]=O + [NH]CO; 98.2
C-N: CC(C)(C)C(N)C([NH])=O + [CH2]O; 99.3
N-H: CC(C)(C)C([NH])C(=O)NCO + [H] (hydrogen atom); 100.2
C-H: [CH2]C(C)(C)C(N)C(=O)NCO + [H] (hydrogen atom); 102.7
O-H: CC(C)(C)C(N)C(=O)NC[O] + [H] (hydrogen atom); 107.6
N-H: CC(C)(C)C(N)C(=O)[N]CO + [H] (hydrogen atom); 111.2

CC(C)(C)C(N)C(=O)NCc1ccc(F)cc1:

C-C: C[C](C)C (tert-butyl radical) + N[CH]C(=O)NCc1ccc(F)cc1; 74.1
C-N: CC(C)(C)[CH]C(=O)NCc1ccc(F)cc1 + [NH2] (amino radical); 83.0
C-C: CC(C)(C)[CH]N + O=[C]NCc1ccc(F)cc1; 83.1
C-H: CC(C)(C)C(N)C(=O)N[CH]c1ccc(F)cc1 + [H] (hydrogen atom); 84.7
C-C: [CH3] (methyl radical) + C[C](C)C(N)C(=O)NCc1ccc(F)cc1; 85.1
C-N: CC(C)(C)C(N)C([NH])=O + [CH2]c1ccc(F)cc1; 85.9
C-H: CC(C)(C)[C](N)C(=O)NCc1ccc(F)cc1 + [H] (hydrogen atom); 86.6
C-C: [CH2]NC(=O)C(N)C(C)(C)C + Fc1cc[c]cc1; 97.2
C-N: CC(C)(C)C(N)[C]=O + [NH]Cc1ccc(F)cc1; 98.3
N-H: CC(C)(C)C([NH])C(=O)NCc1ccc(F)cc1 + [H] (hydrogen atom); 100.0
C-H: [CH2]C(C)(C)C(N)C(=O)NCc1ccc(F)cc1 + [H] (hydrogen atom); 101.1
N-H: CC(C)(C)C(N)C(=O)[N]Cc1ccc(F)cc1 + [H] (hydrogen atom); 109.5
C-H: CC(C)(C)C(N)C(=O)NCc1[c]cc(F)cc1 + [H] (hydrogen atom); 113.4
C-H: CC(C)(C)C(N)C(=O)NCc1c[c]c(F)cc1 + [H] (hydrogen atom); 114.9
C-F: CC(C)(C)C(N)C(=O)NCc1cc[c]cc1 + [F] (fluorine atom); 126.6